Geometry (computed, gas phase, Å, at the energy minimum)

18
C5H8N4O
H -1.140 1.705 1.870
H -2.022 -0.147 -2.299
N 0.530 0.513 1.205
H 1.830 -1.781 -0.815
O -3.308 1.735 -0.118
N -0.281 -0.144 -0.740
C 0.743 -0.214 0.076
C -0.709 1.085 1.107
H 1.185 0.560 1.966
N -2.726 0.443 -1.896
H 2.713 -0.266 -0.691
C -2.508 1.010 -0.686
C 2.030 -0.931 -0.160
C -1.195 0.672 -0.102
N 2.645 -1.270 1.124
H 3.616 -1.512 0.995
H -3.593 0.619 -2.365
H 2.190 -2.078 1.528
SMILES: NCc1nc(C(N)=O)c[nH]1